Electron affinities of radicals, calculated (gas phase, 298.15 K, machine-learned potential, ±0.6 kcal/mol)

radical,anion,electron affinity (kcal/mol)
[O]B(O)C1=CC1Oc1ccccc1,[O-]B(O)C1=CC1Oc1ccccc1,84.9